Calculated geometry of CS/C=N/OC(=O)Cc1ccc(C)cc1, C11H13NO2S (gas phase, Å, at the energy minimum)

28
CS/C=N/OC(=O)Cc1ccc(C)cc1
H 5.0673 1.2208 -3.9015
C -1.6037 -1.7074 1.8427
H -0.8106 -2.5877 4.2391
H 1.3929 -1.4526 -3.2209
O 0.1227 2.3505 -1.3121
C -1.0838 0.4403 2.7571
C -1.7443 0.8636 -0.9600
C 1.9556 -0.5264 -3.1517
C -0.3921 1.2861 -1.4826
C -1.7667 -1.1330 0.5863
H -1.0912 2.0812 1.3746
C -1.5952 0.2356 0.4051
N 1.4871 0.5268 -2.6015
H 4.0835 1.2973 -2.4146
H -2.0264 -1.7555 -0.2602
O 0.1709 0.2349 -2.1478
S 3.5422 -0.5582 -3.8362
H -2.2017 0.1575 -1.6496
C -1.2627 -0.9305 2.9472
H -0.3746 -1.0118 4.9029
H 3.3922 1.8333 -3.9578
C 4.0677 1.1260 -3.4865
C -1.2471 1.0182 1.5054
H -2.3567 1.7612 -0.9050
C -1.1157 -1.5453 4.3102
H -2.0602 -1.5127 4.8547
H -1.7402 -2.7744 1.9636
H -0.8093 1.0621 3.5995

Rotational constants (GHz): 1.008, 0.211, 0.197